Bonds broken and formed, computed (isolated molecules, 298.15 K, bond dissociation enthalpies in kJ/mol, machine-learned potential, ±3 kJ/mol)

CC(C)(C)C1CCC(=O)C(C2CC2)C1 + O (water) -> CC(C)(C)O (tert-butanol) + O=C1CCCCC1C1CC1; broken C-C in CC(C)(C)C1CCC(=O)C(C2CC2)C1 349, O-H in O (water) 496; formed C-O in CC(C)(C)O (tert-butanol) 402, C-H in O=C1CCCCC1C1CC1 415; ΔH 845 - 817 = 28 kJ/mol

O=CC1CCC(c2ccc(F)cc2)C1 + C (methane) -> Cc1ccc(F)cc1 + O=CC1CCCC1 (formylcyclopentane); broken C-C in O=CC1CCC(c2ccc(F)cc2)C1 424, C-H in C (methane) 438; formed C-C in Cc1ccc(F)cc1 434, C-H in O=CC1CCCC1 (formylcyclopentane) 405; ΔH 862 - 839 = 23 kJ/mol

CC(=O)OC(O)C(=O)OCC(F)(F)F + N (ammonia) -> NO (hydroxylamine) + CC(=O)OCC(=O)OCC(F)(F)F; broken O-C in CC(=O)OC(O)C(=O)OCC(F)(F)F 385, N-H in N (ammonia) 449; formed O-N in NO (hydroxylamine) 266, C-H in CC(=O)OCC(=O)OCC(F)(F)F 388; ΔH 834 - 654 = 180 kJ/mol

CC(=O)OCC(=O)c1cccc(S)c1 + CCl (chloromethane) -> COC(C)=O (methyl acetate) + O=C(CCl)c1cccc(S)c1; broken O-C in CC(=O)OCC(=O)c1cccc(S)c1 340, C-Cl in CCl (chloromethane) 350; formed O-C in COC(C)=O (methyl acetate) 365, C-Cl in O=C(CCl)c1cccc(S)c1 315; ΔH 690 - 680 = 10 kJ/mol

COCC(=O)N(C)CC(=O)O + CCl (chloromethane) -> COC (dimethyl ether) + CN(CC(=O)O)C(=O)CCl; broken O-C in COCC(=O)N(C)CC(=O)O 338, C-Cl in CCl (chloromethane) 350; formed O-C in COC (dimethyl ether) 349, C-Cl in CN(CC(=O)O)C(=O)CCl 326; ΔH 688 - 675 = 13 kJ/mol

CC(=O)C1CCC(C(=O)O)C1 + Br (hydrogen bromide) -> CC(=O)C1CCC(Br)C1 + O=CO (formic acid); broken C-C in CC(=O)C1CCC(C(=O)O)C1 378, Br-H in Br (hydrogen bromide) 365; formed C-Br in CC(=O)C1CCC(Br)C1 294, C-H in O=CO (formic acid) 412; ΔH 743 - 706 = 37 kJ/mol

C#Cc1cc2cccc(N)c2[nH]1 + O (water) -> C#Cc1cc2cccc(O)c2[nH]1 + N (ammonia); broken C-N in C#Cc1cc2cccc(N)c2[nH]1 435, O-H in O (water) 496; formed C-O in C#Cc1cc2cccc(O)c2[nH]1 469, N-H in N (ammonia) 449; ΔH 931 - 918 = 13 kJ/mol